Reaction thermochemistry, computed (gas phase, 298.15 K, machine-learned potential, ±3 kJ/mol)

| reaction | type | heat of reaction (kJ/mol) |
| --- | --- | --- |
| CC(C)(C)CC(F)C(N)=O ⇌ CC(C)(C)CC(F)C#N + O (water) | reverse of the addition of water to the C≡N bond | 99 |
| CC#N (acetonitrile) + CC(C)(C)CCF ⇌ CC(C)(C)CC(F)C#N + C (methane) | reverse of the exchange of groups with methane | 6 |
| CC(C)(CCl)CC(F)C#N + Cl (hydrogen chloride) ⇌ CC(C)(C)CC(F)C#N + ClCl (chlorine) | reverse of the chlorination of a saturated carbon | 121 |
| CC(C)(C)C(Cl)C(F)C#N + Cl (hydrogen chloride) ⇌ CC(C)(C)CC(F)C#N + ClCl (chlorine) | reverse of the chlorination of a saturated carbon | 109 |
| CC(C)C (isobutane) + CCC(F)C#N ⇌ CC(C)(C)CC(F)C#N + C (methane) | reverse of the exchange of groups with methane | -14 |
| CC#N (acetonitrile) + CCC (propane) ⇌ CC(C)C#N + C (methane) | reverse of the exchange of groups with methane | -14 |
| CC(C)(Cl)C#N + Cl (hydrogen chloride) ⇌ CC(C)C#N + ClCl (chlorine) | reverse of the chlorination of a saturated carbon | 112 |
| CC(C#N)CCl + Cl (hydrogen chloride) ⇌ CC(C)C#N + ClCl (chlorine) | reverse of the chlorination of a saturated carbon | 112 |
| CC(C)C(N)=O ⇌ CC(C)C#N + O (water) | reverse of the addition of water to the C≡N bond | 70 |